Calculated electron affinities of radicals (isolated molecules, 298.15 K, machine-learned potential, ±2 kJ/mol)

radical	anion	electron affinity (kJ/mol)
C[C](C=O)CS(C)(=O)=O	C[C-](C=O)CS(C)(=O)=O	235
[CH2]S(=O)(=O)CC(C)C=O	[CH2-]S(=O)(=O)CC(C)C=O	236
CC([CH]S(C)(=O)=O)C=O	CC(C=O)[CH-]S(C)(=O)=O	238